## Geometry and vibrations of C=C[C@@H]1CC[C@@H](CC)C[C@H]1c1ccccc1, C16H22 (calculated, isolated molecules, Å, at the energy minimum)

38
C16H22
C -0.1126 -0.6131 3.7299
C -0.8224 -0.3317 2.6390
C -0.3296 0.4742 1.4783
C -1.1420 1.7645 1.3362
C -0.6936 2.5935 0.1406
C -0.7724 1.8033 -1.1608
C -0.3193 2.6537 -2.3441
C -0.5033 1.9861 -3.7005
C 0.0394 0.5191 -1.0257
C -0.3971 -0.3346 0.1700
C 0.4041 -1.6107 0.2373
C -0.2021 -2.8456 0.0173
C 0.5358 -4.0253 0.0551
C 1.8990 -3.9854 0.3181
C 2.5168 -2.7587 0.5418
C 1.7756 -1.5846 0.4999
H 0.9095 -0.2725 3.8362
H -0.5291 -1.1961 4.5388
H -1.8429 -0.6981 2.5614
H 0.7162 0.7446 1.6619
H -2.1990 1.5015 1.2202
H -1.0616 2.3423 2.2583
H -1.2989 3.4994 0.0631
H 0.3422 2.9176 0.2907
H -1.8218 1.5246 -1.3248
H 0.7328 2.9196 -2.2024
H -0.8788 3.5926 -2.3269
H -1.5389 1.6729 -3.8394
H -0.2506 2.6698 -4.5098
H 0.1278 1.1052 -3.8063
H 1.0978 0.7806 -0.9110
H -0.0374 -0.0862 -1.9303
H -1.4473 -0.6112 0.0161
H -1.2653 -2.8841 -0.1846
H 0.0444 -4.9725 -0.1191
H 2.4755 -4.8991 0.3501
H 3.5772 -2.7170 0.7499
H 2.2718 -0.6387 0.6755

Harmonic vibrations (cm^-1): 32, 52, 59, 69, 91, 109, 169, 196, 222, 229, 254, 268, 317, 326, 357, 410, 420, 449, 483, 494, 523, 568, 625, 629, 680, 711, 765, 781, 795, 833, 857, 874, 892, 922, 931, 944, 956, 986, 988, 1003, 1007, 1017, 1019, 1024, 1051, 1062, 1074, 1091, 1098, 1116, 1136, 1146, 1172, 1188, 1191, 1200, 1226, 1251, 1259, 1279, 1295, 1310, 1318, 1322, 1327, 1338, 1350, 1365, 1375, 1384, 1387, 1396, 1407, 1418, 1463, 1483, 1487, 1490, 1494, 1500, 1508, 1516, 1533, 1632, 1653, 1693, 2982, 2996, 3006, 3010, 3011, 3017, 3022, 3037, 3054, 3064, 3074, 3077, 3109, 3119, 3125, 3141, 3166, 3169, 3183, 3192, 3204, 3231
Zero-point energy: 893 kJ/mol
Entropy at 298.15 K (vibrations below 60 cm^-1 counted as 60): 523.0 J/(mol K)
Rotational constants (GHz): 0.730, 0.359, 0.271